# Electron affinities of radicals, calculated (isolated molecules, 298.15 K, ±2 kJ/mol)

radical: anion | electron affinity (kJ/mol)
[O]Cc1ccnc(Cl)n1: [O-]Cc1ccnc(Cl)n1 | 258.6
[O]C(=O)c1cc(S)nc(C(=O)O)c1: O=C([O-])c1cc(S)nc(C(=O)O)c1 | 423.5
O=C(O)c1cc([S])nc(C(=O)O)c1: O=C(O)c1cc([S-])nc(C(=O)O)c1 | 336.8
[O]C(=O)c1cc(C(=O)O)cc(S)n1: O=C(O)c1cc(S)nc(C(=O)[O-])c1 | 375.8
C=CC=C(CC[O])C(=O)Cl: C=CC=C(CC[O-])C(=O)Cl | 236.8
[CH2]S(=O)(=O)c1cscc1[N+](=O)[O-]: [CH2-]S(=O)(=O)c1cscc1[N+](=O)[O-] | 260.4
CC(C)C1CCC[C](C#N)N1: CC(C)C1CCC[C-](C#N)N1 | 90.9
CC(C)C1CCCC(C#N)[N]1: CC(C)C1CCCC(C#N)[N-]1 | 158.5
COc1ccc(C(C)[CH]C=O)cc1: COc1ccc(C(C)[CH-]C=O)cc1 | 188.0
CCC(CB([O])O)(OC)OC: CCC(CB([O-])O)(OC)OC | 292.7
C=CCOC(C=C)[N]C(C)=O: C=CCOC(C=C)[N-]C(C)=O | 292.1
[CH2]C(=O)NC(C=C)OCC=C: C=CCOC(C=C)NC([CH2-])=O | 179.6